**Geometry and vibrations, computed (isolated molecules, Å, at the energy minimum)**

CP(C)C/C=N\O, C4H10NOP:

Harmonic vibrations (cm^-1): 65, 97, 172, 194, 216, 231, 258, 314, 342, 410, 536, 636, 671, 723, 730, 795, 841, 902, 907, 920, 942, 970, 1042, 1211, 1227, 1319, 1334, 1338, 1387, 1456, 1462, 1471, 1478, 1484, 1700, 3029, 3032, 3061, 3116, 3118, 3123, 3129, 3135, 3180, 3850
Zero-point energy: 3.816 eV
Entropy at 298.15 K (vibrations below 60 cm^-1 counted as 60): 389.9 J/(mol K)
Rotational constants (GHz): 3.536, 1.430, 1.273

17
CP(C)C/C=N\O C4H10NOP
P -0.06 0.30 -1.44
H -2.20 0.61 -0.38
H -1.73 -1.10 -0.38
H 0.90 1.86 0.21
H -0.28 -2.72 2.08
H 2.20 -0.53 -1.43
H 1.52 -0.63 0.21
H 1.35 2.25 -1.46
C 0.54 1.92 -0.82
N -0.54 -0.88 2.02
H -0.92 1.02 1.70
C -1.38 -0.09 -0.18
O -0.57 -2.14 1.38
C 1.31 -0.77 -0.85
C -0.94 0.05 1.24
H -0.26 2.66 -0.88
H 1.06 -1.81 -1.03

Cc1c(C(=O)O)nnc2c1[C@H](NO)C(C)(C)OC2, C11H15N3O4:

Harmonic vibrations (cm^-1): 47, 56, 89, 105, 122, 163, 174, 190, 199, 213, 225, 258, 281, 286, 312, 325, 329, 358, 360, 381, 402, 444, 474, 511, 538, 550, 573, 607, 617, 687, 722, 757, 776, 784, 820, 831, 869, 920, 951, 955, 965, 1009, 1025, 1038, 1051, 1055, 1071, 1134, 1154, 1163, 1204, 1229, 1240, 1251, 1258, 1286, 1293, 1312, 1341, 1369, 1382, 1409, 1410, 1420, 1425, 1425, 1461, 1478, 1480, 1484, 1488, 1493, 1499, 1508, 1519, 1595, 1599, 1828, 3019, 3045, 3054, 3074, 3092, 3117, 3124, 3128, 3133, 3139, 3160, 3179, 3469, 3567, 3833
Zero-point energy: 7.237 eV
Entropy at 298.15 K (vibrations below 60 cm^-1 counted as 60): 538.4 J/(mol K)
Rotational constants (GHz): 0.822, 0.293, 0.251

33
Cc1c(C(=O)O)nnc2c1[C@H](NO)C(C)(C)OC2 C11H15N3O4
C 1.18 2.72 2.91
H 0.12 -1.80 0.40
C 0.64 2.09 1.65
O 1.70 2.09 3.79
H 2.32 -0.04 2.54
N 0.11 2.99 0.82
H -2.41 -0.29 -0.03
H 0.76 -0.18 3.31
H 1.19 -1.28 1.99
H -3.13 -1.25 -1.34
C -0.40 1.34 -0.66
H -1.79 -2.76 -2.70
C -1.10 1.03 -1.95
C -0.90 -2.62 -2.09
H -2.40 -2.05 0.05
H -0.73 1.69 -2.73
O 1.03 4.04 2.95
C 0.70 0.71 1.37
C 0.17 0.34 0.14
H 3.09 -1.71 -0.34
C -2.31 -1.20 -0.63
H 1.44 -0.71 -1.95
N 1.43 -1.35 -1.16
H -0.83 -3.44 -1.37
C 1.27 -0.27 2.35
C -0.99 -1.29 -1.37
H -0.02 -2.66 -2.74
O -0.89 -0.30 -2.40
C 0.19 -1.07 -0.41
N -0.43 2.63 -0.33
O 2.54 -0.92 -0.36
H -2.16 1.23 -1.82
H 0.59 4.29 2.12